Reaction enthalpies from bond strengths (computed, gas phase, 298.15 K, bond dissociation enthalpies in kJ/mol, ±2 kJ/mol)

CSCSC(=O)CCl + Cl → ClCl + CSCSC(C)=O
Broken: Cl-C in CSCSC(=O)CCl 313.6, Cl-H in Cl 431.1
Formed: Cl-Cl in ClCl 242.0, C-H in CSCSC(C)=O 406.1
ΔH = 744.7 - 648.1 = 96.6 kJ/mol

C[Si](C)(C)CC(=O)SCCl + Cl → C[Si](C)(C)C(Cl)C(=O)SCCl + [H][H]
Broken: C-H in C[Si](C)(C)CC(=O)SCCl 402.3, Cl-H in Cl 431.1
Formed: C-Cl in C[Si](C)(C)C(Cl)C(=O)SCCl 318.8, H-H in [H][H] 435.4
ΔH = 833.4 - 754.2 = 79.2 kJ/mol

Cc1ccc(CC(=O)SCBr)cc1 + Cl → Cc1ccc(CC(=O)SCCl)cc1 + Br
Broken: C-Br in Cc1ccc(CC(=O)SCBr)cc1 259.4, Cl-H in Cl 431.1
Formed: C-Cl in Cc1ccc(CC(=O)SCCl)cc1 315.8, Br-H in Br 364.7
ΔH = 690.5 - 680.5 = 10.0 kJ/mol